Conformers of N#Cc1ccc(/C=C/C=C/C=C\Br)cc1, computed (gas phase, atoms numbered as in the SMILES, hydrogens last, from a machine-learned potential, ±0.4 kJ/mol)

conformer,shape,relative energy (kJ/mol)
1,C5-C6-C7-C8 0°; C7-C8-C9-C10 180°; C9-C10-C11-C12 -180°,0.0
2,C5-C6-C7-C8 5°; C7-C8-C9-C10 -13°; C9-C10-C11-C12 -179°,14.0
3,C5-C6-C7-C8 0°; C7-C8-C9-C10 -180°; C9-C10-C11-C12 14°,16.5